# Calculated electron affinities of radicals (isolated molecules, 298.15 K, ±1.9 kJ/mol)

| radical | anion | electron affinity (kJ/mol) |
| --- | --- | --- |
| C=C([NH])COC=CO | C=C([NH-])COC=CO | 156 |
| C=C(N)COC=C[O] | C=C(N)COC=C[O-] | 191 |
| C=C([O])COC=CP(C)C | C=C([O-])COC=CP(C)C | 208 |